# Computed reaction energies (gas phase, 298.15 K, ±0.7 kcal/mol)

| reaction | type | ΔH (kcal/mol) |
| --- | --- | --- |
| C=Cc1csc(C(=O)O)n1 + Br (hydrogen bromide) ⇌ O=C(O)c1nc(CCBr)cs1 | addition of hydrogen bromide to the C=C bond | -15.0 |
| C=Cc1csc(C(=O)O)n1 + CO (methanol) ⇌ C=Cc1csc(C(=O)OC)n1 + O (water) | esterification with methanol | -3.6 |
| C=Cc1csc(C(=O)O)n1 + CN (methylamine) ⇌ C=Cc1csc(C(=O)NC)n1 + O (water) | condensation of the acid with methylamine | -10.9 |
| C=Cc1csc(C(=O)O)n1 + BrBr (bromine) ⇌ O=C(O)c1nc(C(Br)CBr)cs1 | addition of bromine to the C=C bond | -24.3 |
| CS(=O)(=O)C(=O)CCC(=O)C(=O)O + C (methane) ⇌ CC(=O)C(=O)O (pyruvic acid) + CCC(=O)S(C)(=O)=O | exchange of groups with methane | 1.8 |
| CS(=O)(=O)C(=O)CCC(=O)C(=O)O + C#N (hydrogen cyanide) ⇌ CS(=O)(=O)C(=O)CCC(O)(C#N)C(=O)O | addition of hydrogen cyanide to the carbonyl group | -10.4 |
| CS(=O)(=O)C(=O)CCC(=O)C(=O)O + NO (hydroxylamine) ⇌ CS(=O)(=O)C(=O)CCC(=NO)C(=O)O + O (water) | oxime formation | -13.5 |
| CS(=O)(=O)C(=O)CCC(=O)C(=O)O + CO (methanol) ⇌ COC(O)(CCC(=O)S(C)(=O)=O)C(=O)O | addition of methanol to the carbonyl group | -12.3 |
| O=C(CF)c1cccc(F)c1 + O[N+](=O)[O-] (nitric acid) ⇌ O=C(CF)c1ccc([N+](=O)[O-])c(F)c1 + O (water) | nitration of the aromatic ring with nitric acid | -21.8 |
| O=C(CF)c1cccc(F)c1 + C (methane) ⇌ CCF + O=Cc1cccc(F)c1 | exchange of groups with methane | 2.4 |
| O=C(CF)c1cccc(F)c1 + CO (methanol) ⇌ COC(O)(CF)c1cccc(F)c1 | addition of methanol to the carbonyl group | -12.2 |
| O=C(CF)c1cccc(F)c1 + O (water) ⇌ OC(O)(CF)c1cccc(F)c1 | hydration of the carbonyl group | -7.9 |